Electron affinities of radicals (calculated, isolated molecules, 298.15 K, from a machine-learned potential, ±0.02 eV)

radical,anion,electron affinity (eV)
CC(=O)C1CCCC[N]1,CC(=O)C1CCCC[N-]1,1.277
CC(=O)NC1CCC[C](C#N)N1,CC(=O)NC1CCC[C-](C#N)N1,1.342
CC(=O)NC1CCC[C](C(N)=O)N1,CC(=O)NC1CCC[C-](C(N)=O)N1,1.379
CC(=O)C1CCCC([NH])N1,CC(=O)C1CCCC([NH-])N1,1.393
CC(=O)NC1CCCC(C(C)(C)C)[N]1,CC(=O)NC1CCCC(C(C)(C)C)[N-]1,1.460
CC(=O)C1CCCC(N(C)C)[N]1,CC(=O)C1CCCC(N(C)C)[N-]1,1.473
CC(=O)C1CCCC(N)[N]1,CC(=O)C1CCCC(N)[N-]1,1.498
CC(=O)C1CCC[C](S(C)(=O)=O)N1,CC(=O)C1CCC[C-](S(C)(=O)=O)N1,1.562
CC(=O)C1CCCC(O)[N]1,CC(=O)C1CCCC(O)[N-]1,1.680
[CH2]C(=O)NC1CCCC(C(C)(C)C)N1,[CH2-]C(=O)NC1CCCC(C(C)(C)C)N1,1.779
CC(=O)NC1CCCC(C(F)(F)F)[N]1,CC(=O)NC1CCCC(C(F)(F)F)[N-]1,1.867
[CH2]C(=O)NC1CCCC(Br)N1,[CH2-]C(=O)NC1CCCC(Br)N1,1.891
CC(=O)NC1CCCC(C(N)=O)[N]1,CC(=O)NC1CCCC(C(N)=O)[N-]1,1.923
[CH2]C(=O)NC1CCCC(C#N)N1,[CH2-]C(=O)NC1CCCC(C#N)N1,1.935
[CH2]C(=O)NC1CCCC(C(F)(F)F)N1,[CH2-]C(=O)NC1CCCC(C(F)(F)F)N1,1.975
[CH2]C(=O)C1CCCCN1,[CH2-]C(=O)C1CCCCN1,1.985
CC(=O)NC1CCCC(C#N)[N]1,CC(=O)NC1CCCC(C#N)[N-]1,2.051
[CH2]C(=O)C1CCCC(N(C)C)N1,[CH2-]C(=O)C1CCCC(N(C)C)N1,2.071
[CH2]C(=O)C1CCCC(N)N1,[CH2-]C(=O)C1CCCC(N)N1,2.103
[CH2]C(=O)NC1CCCC(C(=O)O)N1,[CH2-]C(=O)NC1CCCC(C(=O)O)N1,2.178
CC(=O)C1CCCC(S(C)(=O)=O)[N]1,CC(=O)C1CCCC(S(C)(=O)=O)[N-]1,2.197
[CH2]C(=O)NC1CCCC(C(N)=O)N1,[CH2-]C(=O)NC1CCCC(C(N)=O)N1,2.259
[CH2]C(=O)C1CCCC(O)N1,[CH2-]C(=O)C1CCCC(O)N1,2.383
CC(=O)C1CCCC([S])N1,CC(=O)C1CCCC([S-])N1,2.394
CC(=O)C1CCCC([O])N1,CC(=O)C1CCCC([O-])N1,2.439
[CH2]S(=O)(=O)C1CCCC(C(C)=O)N1,[CH2-]S(=O)(=O)C1CCCC(C(C)=O)N1,2.445
CC(=O)NC1CCCC(C(=O)O)[N]1,CC(=O)NC1CCCC(C(=O)O)[N-]1,2.462
[CH2]C(=O)C1CCCC(S(C)(=O)=O)N1,[CH2-]C(=O)C1CCCC(S(C)(=O)=O)N1,2.478
CC(=O)[N]C1CCCC(C(C)(C)C)N1,CC(=O)[N-]C1CCCC(C(C)(C)C)N1,2.928
CC(=O)[N]C1CCCC(C#N)N1,CC(=O)[N-]C1CCCC(C#N)N1,3.089
CC(=O)NC1CCCC(C([NH])=O)N1,CC(=O)NC1CCCC(C([NH-])=O)N1,3.173
CC(=O)[N]C1CCCC(C(N)=O)N1,CC(=O)[N-]C1CCCC(C(N)=O)N1,3.441
CC(=O)NC1CCCC(C([O])=O)N1,CC(=O)NC1CCCC(C(=O)[O-])N1,4.172